Reaction enthalpies from bond strengths (computed, gas phase, 298.15 K, bond dissociation enthalpies in kJ/mol, machine-learned potential, ±3 kJ/mol)

C=Cc1cccc(C(=O)NCC(N)=O)c1 + hydrogen sulfide (S) -> NC(=O)CS + C=Cc1cccc(C(N)=O)c1
Broken: C-N in C=Cc1cccc(C(=O)NCC(N)=O)c1 388.5, S-H in hydrogen sulfide (S) 380.5
Formed: C-S in NC(=O)CS 299.2, N-H in C=Cc1cccc(C(N)=O)c1 462.0
ΔH = 769.0 - 761.2 = 7.8 kJ/mol